**Heats of reaction, computed (gas phase, 298.15 K, ±0.9 kcal/mol)**

reaction: type, ΔH (kcal/mol)
Cc1c(B(O)O)ccc(N(C)C)c1Cl + Cl = Cc1cc(N(C)C)ccc1B(O)O + ClCl: reverse of the chlorination of the aromatic ring, 26.0
Cc1cc(N(C)C)c([N+](=O)[O-])cc1B(O)O + O = Cc1cc(N(C)C)ccc1B(O)O + O[N+](=O)[O-]: reverse of the nitration of the aromatic ring with nitric acid, 26.2
CCC + Cc1cc(N(C)C)nc(C)n1 = Cc1cc(N(C)C)nc(C(C)C)n1 + C: reverse of the exchange of groups with methane, -4.2
Cc1cc(N(C)C)nc(C(C)CCl)n1 + Cl = Cc1cc(N(C)C)nc(C(C)C)n1 + ClCl: reverse of the chlorination of a saturated carbon, 29.3
Cc1cc(N)c(NO)c(B(O)O)c1 + O=C=O = Cc1cc(N)c(NO)c(B(O)O)c1C(=O)O: reverse of the loss of carbon dioxide, 5.8
Nc1cc(CCl)c(C(=O)O)c(B(O)O)c1NO + Cl = Cc1cc(N)c(NO)c(B(O)O)c1C(=O)O + ClCl: reverse of the chlorination of a saturated carbon, 24.9
Cc1cc(N)cc(NO)c1Cl + Cl = Cc1cc(N)cc(NO)c1 + ClCl: reverse of the chlorination of the aromatic ring, 30.4
Nc1cc(CCl)cc(NO)c1 + Cl = Cc1cc(N)cc(NO)c1 + ClCl: reverse of the chlorination of a saturated carbon, 27.4
Cc1cc(N=C(CCO)c2snc(Sc3nnno3)c2[N+](=O)[O-])c[nH]1 + O = Cc1cc(N=C(CCO)c2cc(Sc3nnno3)ns2)c[nH]1 + O[N+](=O)[O-]: reverse of the nitration of the aromatic ring with nitric acid, 20.0
C=CC(=Nc1c[nH]c(C)c1)c1cc(Sc2nnno2)ns1 + O = Cc1cc(N=C(CCO)c2cc(Sc3nnno3)ns2)c[nH]1: reverse of the loss of water, -8.3
Cc1cc(OC(=O)C2CCC2N)cc(NC(=O)C(F)C(F)(F)F)c1Cl + Cl = Cc1cc(NC(=O)C(F)C(F)(F)F)cc(OC(=O)C2CCC2N)c1 + ClCl: reverse of the chlorination of the aromatic ring, 29.0
CC1CCC1N + Cc1cc(NC(=O)C(F)C(F)(F)F)cc(OC=O)c1 = Cc1cc(NC(=O)C(F)C(F)(F)F)cc(OC(=O)C2CCC2N)c1 + C: reverse of the exchange of groups with methane, -10.4